Calculated conformers (isolated molecules, atoms numbered as in the SMILES, hydrogens last, ±0.1 kcal/mol)

CC(C)/C=C/C(=O)OCOC(F)(F)F:

conformer	shape	energy above the lowest (kcal/mol)
1	C1-C2-C4-C5 120°; C4-C5-C6-O7 0°; C5-C6-O8-C9 -178°; C6-O8-C9-O10 84°; O8-C9-O10-C11 87°	0.00
2	C1-C2-C4-C5 3°; C4-C5-C6-O7 1°; C5-C6-O8-C9 -179°; C6-O8-C9-O10 83°; O8-C9-O10-C11 87°	0.12
3	C1-C2-C4-C5 122°; C4-C5-C6-O7 174°; C5-C6-O8-C9 174°; C6-O8-C9-O10 -84°; O8-C9-O10-C11 -83°	0.41
4	C1-C2-C4-C5 -2°; C4-C5-C6-O7 -174°; C5-C6-O8-C9 -174°; C6-O8-C9-O10 83°; O8-C9-O10-C11 85°	0.42
5	C1-C2-C4-C5 118°; C4-C5-C6-O7 -1°; C5-C6-O8-C9 -179°; C6-O8-C9-O10 -180°; O8-C9-O10-C11 -90°	1.18

CC(C)/C=C\C(=O)OCOC(F)(F)F:

conformer	shape	energy above the lowest (kcal/mol)
1	C1-C2-C4-C5 129°; C4-C5-C6-O7 5°; C5-C6-O8-C9 178°; C6-O8-C9-O10 -83°; O8-C9-O10-C11 -88°	0.00
2	C1-C2-C4-C5 105°; C4-C5-C6-O7 -7°; C5-C6-O8-C9 180°; C6-O8-C9-O10 178°; O8-C9-O10-C11 91°	1.24
3	C1-C2-C4-C5 107°; C4-C5-C6-O7 -10°; C5-C6-O8-C9 180°; C6-O8-C9-O10 -179°; O8-C9-O10-C11 -92°	1.25
4	C1-C2-C4-C5 141°; C4-C5-C6-O7 -169°; C5-C6-O8-C9 -179°; C6-O8-C9-O10 -180°; O8-C9-O10-C11 -88°	2.08
5	C1-C2-C4-C5 94°; C4-C5-C6-O7 171°; C5-C6-O8-C9 -179°; C6-O8-C9-O10 -179°; O8-C9-O10-C11 -92°	2.13

CC(C)/C=C/C(=O)OCS(C)(=O)=O:

conformer	shape	energy above the lowest (kcal/mol)
1	C1-C2-C4-C5 -117°; C4-C5-C6-O7 1°; C5-C6-O8-C9 -179°; C6-O8-C9-S10 -97°; O8-C9-S10-C11 68°	0.00
2	C1-C2-C4-C5 3°; C4-C5-C6-O7 0°; C5-C6-O8-C9 -179°; C6-O8-C9-S10 -95°; O8-C9-S10-C11 72°	0.11
3	C1-C2-C4-C5 124°; C4-C5-C6-O7 2°; C5-C6-O8-C9 -179°; C6-O8-C9-S10 -96°; O8-C9-S10-C11 70°	0.12
4	C1-C2-C4-C5 123°; C4-C5-C6-O7 -175°; C5-C6-O8-C9 -180°; C6-O8-C9-S10 98°; O8-C9-S10-C11 -68°	0.41
5	C1-C2-C4-C5 -121°; C4-C5-C6-O7 -3°; C5-C6-O8-C9 -174°; C6-O8-C9-S10 102°; O8-C9-S10-C11 62°	0.82

CC(C)/C=C\C(=O)OCS(C)(=O)=O:

conformer	shape	energy above the lowest (kcal/mol)
1	C1-C2-C4-C5 -135°; C4-C5-C6-O7 -6°; C5-C6-O8-C9 177°; C6-O8-C9-S10 97°; O8-C9-S10-C11 -70°	0.00
2	C1-C2-C4-C5 137°; C4-C5-C6-O7 17°; C5-C6-O8-C9 174°; C6-O8-C9-S10 -98°; O8-C9-S10-C11 -63°	0.43
3	C1-C2-C4-C5 -121°; C4-C5-C6-O7 8°; C5-C6-O8-C9 175°; C6-O8-C9-S10 -101°; O8-C9-S10-C11 -62°	0.49
4	C1-C2-C4-C5 150°; C4-C5-C6-O7 178°; C5-C6-O8-C9 178°; C6-O8-C9-S10 -95°; O8-C9-S10-C11 73°	0.66
5	C1-C2-C4-C5 101°; C4-C5-C6-O7 -10°; C5-C6-O8-C9 177°; C6-O8-C9-S10 -168°; O8-C9-S10-C11 -58°	1.13

CC(C)/C=C/C(=O)OCc1ccc(F)cc1:

conformer	shape	energy above the lowest (kcal/mol)
1	C1-C2-C4-C5 -114°; C4-C5-C6-O7 2°; C5-C6-O8-C9 -178°; C6-O8-C9-C10 86°; O8-C9-C10-C11 84°	0.00
2	C1-C2-C4-C5 2°; C4-C5-C6-O7 1°; C5-C6-O8-C9 177°; C6-O8-C9-C10 -83°; O8-C9-C10-C11 102°	0.11
3	C1-C2-C4-C5 116°; C4-C5-C6-O7 174°; C5-C6-O8-C9 177°; C6-O8-C9-C10 -86°; O8-C9-C10-C11 -85°	0.49
4	C1-C2-C4-C5 121°; C4-C5-C6-O7 175°; C5-C6-O8-C9 176°; C6-O8-C9-C10 -86°; O8-C9-C10-C11 -86°	0.68
5	C1-C2-C4-C5 122°; C4-C5-C6-O7 -1°; C5-C6-O8-C9 180°; C6-O8-C9-C10 180°; O8-C9-C10-C11 83°	0.87

CC(C)/C=C\C(=O)OCc1ccc(F)cc1:

conformer	shape	energy above the lowest (kcal/mol)
1	C1-C2-C4-C5 -139°; C4-C5-C6-O7 -13°; C5-C6-O8-C9 -178°; C6-O8-C9-C10 84°; O8-C9-C10-C11 -97°	0.00
2	C1-C2-C4-C5 -142°; C4-C5-C6-O7 -5°; C5-C6-O8-C9 177°; C6-O8-C9-C10 -84°; O8-C9-C10-C11 -82°	0.01
3	C1-C2-C4-C5 -110°; C4-C5-C6-O7 2°; C5-C6-O8-C9 178°; C6-O8-C9-C10 -86°; O8-C9-C10-C11 -83°	0.05
4	C1-C2-C4-C5 -140°; C4-C5-C6-O7 -8°; C5-C6-O8-C9 180°; C6-O8-C9-C10 -179°; O8-C9-C10-C11 -91°	0.78
5	C1-C2-C4-C5 111°; C4-C5-C6-O7 -7°; C5-C6-O8-C9 180°; C6-O8-C9-C10 179°; O8-C9-C10-C11 -90°	0.81